# Acidities (calculated, gas phase, 298.15 K, ±0.5 kcal/mol)

## C#CC1CC(C)CO1

ion formed: atom | deprotonation enthalpy (kcal/mol)
- [C-]#CC1CC(C)CO1: C | 374.7

## COC1CCN(N)C1

- COC1CCN([NH-])C1: N | 389.3

## O=c1cc(F)cc[nH]1

- O=c1cc(F)cc[n-]1: N | 342.3

## COC(=O)C1CN1

- COC(=O)C1C[N-]1: N | 379.6
- COC(=O)[C-]1CN1: C | 385.6

## C=CC=CCO

- C=CC=CC[O-]: O | 370.8

## Cc1cnnnc1O

- Cc1cnnnc1[O-]: O | 331.4

## Sc1ccc(S)nc1

- [S-]c1ccc(S)nc1: S | 331.8
- [S-]c1ccc(S)cn1: S | 334.7